Calculated bond lengths and angles (isolated molecules, atoms numbered as in the SMILES, hydrogens last)

C#C[C@@H](O)CC(=O)CC=O:

bond: length (Å)
C1#C2: 1.204
C2-C3: 1.464
C3-O4: 1.415
C3-C5: 1.526
C5-C6: 1.506
C6=O7: 1.213
C6-C8: 1.512
C8-C9: 1.510
C9=O10: 1.205

angle: value (degrees)
C1-C2-C3: 178.0
C2-C3-O4: 108.5
C2-C3-C5: 110.1
O4-C3-C5: 111.3
C3-C5-C6: 112.3
C5-C6-O7: 122.7
C5-C6-C8: 116.9
O7-C6-C8: 120.4
C6-C8-C9: 111.8
C8-C9-O10: 124.0

C#C[C@@H](O)CC(=O)CCC(=O)O:

bond: length (Å)
C1#C2: 1.205
C2-C3: 1.474
C3-O4: 1.409
C3-C5: 1.529
C5-C6: 1.509
C6=O7: 1.214
C6-C8: 1.511
C8-C9: 1.514
C9-C10: 1.504
C10=O11: 1.204
C10-O12: 1.345

angle: value (degrees)
C1-C2-C3: 178.4
C2-C3-O4: 112.5
C2-C3-C5: 110.2
O4-C3-C5: 111.9
C3-C5-C6: 113.3
C5-C6-O7: 122.1
C5-C6-C8: 116.7
O7-C6-C8: 121.2
C6-C8-C9: 112.1
C8-C9-C10: 110.6
C9-C10-O11: 125.2
C9-C10-O12: 112.0
O11-C10-O12: 122.9

C#C[C@@H](O)CC(=O)CCl:

bond: length (Å)
C1#C2: 1.204
C2-C3: 1.463
C3-O4: 1.416
C3-C5: 1.526
C5-C6: 1.504
C6=O7: 1.213
C6-C8: 1.517
C8-Cl9: 1.776

angle: value (degrees)
C1-C2-C3: 177.9
C2-C3-O4: 108.5
C2-C3-C5: 109.9
O4-C3-C5: 111.4
C3-C5-C6: 111.6
C5-C6-O7: 122.7
C5-C6-C8: 119.3
O7-C6-C8: 117.9
C6-C8-Cl9: 114.1

C#C[C@@H](O)CC(=O)CN(C)C:

bond: length (Å)
C1#C2: 1.205
C2-C3: 1.473
C3-O4: 1.406
C3-C5: 1.541
C5-C6: 1.515
C6=O7: 1.212
C6-C8: 1.525
C8-N9: 1.462
N9-C10: 1.460
N9-C11: 1.458

angle: value (degrees)
C1-C2-C3: 178.5
C2-C3-O4: 112.3
C2-C3-C5: 110.5
O4-C3-C5: 112.9
C3-C5-C6: 115.3
C5-C6-O7: 121.2
C5-C6-C8: 118.8
O7-C6-C8: 120.0
C6-C8-N9: 111.4
C8-N9-C10: 111.0
C8-N9-C11: 109.9
C10-N9-C11: 110.2

C#C[C@@H](O)CC(=O)CNC(C)=O:

bond: length (Å)
C1#C2: 1.205
C2-C3: 1.473
C3-O4: 1.410
C3-C5: 1.530
C5-C6: 1.509
C6=O7: 1.215
C6-C8: 1.505
C8-N9: 1.432
N9-C10: 1.356
C10-C11: 1.507
C10=O12: 1.219

angle: value (degrees)
C1-C2-C3: 178.5
C2-C3-O4: 112.6
C2-C3-C5: 110.3
O4-C3-C5: 111.8
C3-C5-C6: 113.0
C5-C6-O7: 122.5
C5-C6-C8: 116.3
O7-C6-C8: 121.2
C6-C8-N9: 110.4
C8-N9-C10: 120.6
N9-C10-C11: 116.0
N9-C10-O12: 121.5
C11-C10-O12: 122.6

C#C[C@@H](O)CC(=O)COC(F)(F)F:

bond: length (Å)
C1#C2: 1.205
C2-C3: 1.473
C3-O4: 1.410
C3-C5: 1.529
C5-C6: 1.506
C6=O7: 1.211
C6-C8: 1.520
C8-O9: 1.430
O9-C10: 1.342
C10-F11: 1.340
C10-F12: 1.317
C10-F13: 1.334

angle: value (degrees)
C1-C2-C3: 178.8
C2-C3-O4: 112.5
C2-C3-C5: 110.6
O4-C3-C5: 112.0
C3-C5-C6: 112.7
C5-C6-O7: 123.5
C5-C6-C8: 118.9
O7-C6-C8: 117.6
C6-C8-O9: 113.7
C8-O9-C10: 114.9
O9-C10-F11: 112.2
O9-C10-F12: 108.3
O9-C10-F13: 112.4
F11-C10-F12: 108.6